# Conformers of C=C/C=C(/CC=C)C(=O)CF, calculated (isolated molecules, atoms numbered as in the SMILES, hydrogens last, from a machine-learned potential, ±0.1 kcal/mol)

| conformer | shape | relative energy (kcal/mol) |
| --- | --- | --- |
| 1 | C1-C2-C3-C4 180°; C3-C4-C5-C6 114°; C4-C5-C6-C7 -11°; C3-C4-C8-O9 -36°; C4-C8-C10-F11 -40° | 0.00 |
| 2 | C1-C2-C3-C4 -179°; C3-C4-C5-C6 124°; C4-C5-C6-C7 122°; C3-C4-C8-O9 -39°; C4-C8-C10-F11 -28° | 0.18 |
| 3 | C1-C2-C3-C4 180°; C3-C4-C5-C6 -114°; C4-C5-C6-C7 9°; C3-C4-C8-O9 28°; C4-C8-C10-F11 178° | 0.86 |
| 4 | C1-C2-C3-C4 -178°; C3-C4-C5-C6 114°; C4-C5-C6-C7 109°; C3-C4-C8-O9 133°; C4-C8-C10-F11 -12° | 1.20 |
| 5 | C1-C2-C3-C4 180°; C3-C4-C5-C6 -24°; C4-C5-C6-C7 117°; C3-C4-C8-O9 -44°; C4-C8-C10-F11 -30° | 1.35 |